**Computed bond strengths (gas phase, 298.15 K, some bonds left out, machine-learned potential, ±0.02 eV)**

C#CCB(C)C

bond: radicals formed; bond dissociation enthalpy (eV)
C-B: C#C[CH2] + C[B]C; 4.024
C-H: C#CCB([CH2])C + [H]; 4.166
C-B: C#CC[B]C + [CH3]; 4.538
C-C: [C]#C + [CH2]B(C)C; 5.211
C-H: [C]#CCB(C)C + [H]; 5.724

O=Cc1nc(O)cs1

O-H: [O]c1csc(C=O)n1 + [H]; 3.789
C-H: O=[C]c1nc(O)cs1 + [H]; 4.014
C-C: [CH]=O + Oc1cs[c]n1; 4.279
C-O: O=Cc1n[c]cs1 + [OH]; 5.020
C-H: O=Cc1nc(O)[c]s1 + [H]; 5.213

NCC1CCC(N)C1

C-C: [CH2]N + NC1C[CH]CC1; 3.427
C-N: NCC1C[CH]CC1 + [NH2]; 3.628
C-N: [NH2] + [CH2]C1CCC(N)C1; 3.710
C-H: NCC1CC[C](N)C1 + [H]; 3.908
C-H: N[CH]C1CCC(N)C1 + [H]; 4.017
C-H: NC[C]1CCC(N)C1 + [H]; 4.142
C-H: NCC1[CH]CC(N)C1 + [H]; 4.200
C-H: NCC1C[CH]C(N)C1 + [H]; 4.214
C-H: NCC1[CH]C(N)CC1 + [H]; 4.259
N-H: [NH]CC1CCC(N)C1 + [H]; 4.319
N-H: [NH]C1CCC(CN)C1 + [H]; 4.337

CC(=O)SCC(=O)O

C-S: CC(=O)[S] + [CH2]C(=O)O; 3.094
C-S: C[C]=O + O=C(O)C[S]; 3.299
C-C: [CH2]SC(C)=O + O=[C]O; 3.666
C-C: [CH3] + O=[C]SCC(=O)O; 3.669
C-H: CC(=O)S[CH]C(=O)O + [H]; 3.839
C-H: [CH2]C(=O)SCC(=O)O + [H]; 4.206
C-O: CC(=O)SC[C]=O + [OH]; 4.682
O-H: CC(=O)SCC([O])=O + [H]; 4.736

COP(OC)OC

C-O: [CH3] + COP([O])OC; 2.450
O-P: C[O] + CO[P]OC; 4.127
C-H: [CH2]OP(OC)OC + [H]; 4.234

CC(=O)C(C)=NO

N-O: CC(=[N])C(C)=O + [OH]; 2.729
O-H: CC(=O)C(C)=N[O] + [H]; 3.617
C-C: [CH3] + CC([C]=O)=NO; 3.802
C-H: [CH2]C(=NO)C(C)=O + [H]; 3.916
C-C: C[C]=O + C[C]=NO; 3.921
C-H: [CH2]C(=O)C(C)=NO + [H]; 4.171
C-C: CC(=O)[C]=NO + [CH3]; 4.355